Tautomeric equilibria (calculated, gas phase, 298.15 K, from a machine-learned potential, ±0.02 eV)

{"tautomer_a": "COC1CCC(C(=O)O)CC1", "tautomer_b": "COC1CCC(=C(O)O)CC1", "delta_h_a_to_b_ev": 1.122, "delta_g_a_to_b_ev": 1.107}
{"tautomer_a": "COC1CCC(C(C)=O)CC1", "tautomer_b": "COC1CCC(=C(C)O)CC1", "delta_h_a_to_b_ev": 0.499, "delta_g_a_to_b_ev": 0.507}
{"tautomer_a": "COC1CCC(C(C)=O)CC1", "tautomer_b": "C=C(O)C1CCC(OC)CC1", "delta_h_a_to_b_ev": 0.496, "delta_g_a_to_b_ev": 0.530}